# Reaction enthalpies from bond strengths (computed, gas phase, 298.15 K, bond dissociation enthalpies in kcal/mol, from a machine-learned potential, ±0.6 kcal/mol)

COP(=O)(Cc1ccco1)OC + ClCl -> Cl + COP(=O)(OC)C(Cl)c1ccco1; broken H-C in COP(=O)(Cc1ccco1)OC 85.3, Cl-Cl in ClCl 57.8; formed H-Cl in Cl 103.0, C-Cl in COP(=O)(OC)C(Cl)c1ccco1 63.5; ΔH 143.1 - 166.5 = -23.4 kcal/mol

COP(C)(=O)OCC(F)F + ClCl -> FC(F)Cl + COP(C)(=O)OCCl; broken C-C in COP(C)(=O)OCC(F)F 93.0, Cl-Cl in ClCl 57.8; formed C-Cl in FC(F)Cl 86.2, C-Cl in COP(C)(=O)OCCl 83.9; ΔH 150.8 - 170.1 = -19.3 kcal/mol